# Calculated isomers (isolated molecules, 298.15 K)

## C7H11BrO2 (±0.02 eV)

{"isomer": "CC(C)C(=O)CCC(=O)Br", "delta_h_relative_to_the_lowest_isomer_listed_ev": 0.156}
{"isomer": "CC(C)[C@@H]1C[C@@H](Br)C(=O)O1", "delta_h_relative_to_the_lowest_isomer_listed_ev": 0.000}
{"isomer": "CC(C)(C)C(=O)CC(=O)Br", "delta_h_relative_to_the_lowest_isomer_listed_ev": 0.282}
{"isomer": "O=C[C@@H]1CCCC[C@]1(O)Br", "delta_h_relative_to_the_lowest_isomer_listed_ev": 0.231}

## C13H13Cl (±0.03 eV)

{"isomer": "C=CCCC=C=Cc1ccc(Cl)cc1", "delta_h_relative_to_the_lowest_isomer_listed_ev": 1.425}
{"isomer": "Clc1ccc(CC#CC2CCC2)cc1", "delta_h_relative_to_the_lowest_isomer_listed_ev": 1.738}
{"isomer": "Cc1ccc([C@H]2C=C[C@@H](Cl)C=C2)cc1", "delta_h_relative_to_the_lowest_isomer_listed_ev": 0.000}

## C6H8O2S (±0.008 eV)

{"isomer": "CC(=O)/C=C\\[C@@H](S)C=O", "delta_h_relative_to_the_lowest_isomer_listed_ev": 0.020}
{"isomer": "CC(=O)/C=C/[C@@H](S)C=O", "delta_h_relative_to_the_lowest_isomer_listed_ev": 0.000}